Conformers (calculated, isolated molecules, atoms numbered as in the SMILES, hydrogens last, machine-learned potential, ±0.004 eV)

COC(=O)CCc1oc2c(c1O)CC2(C)C:

conformer,shape,ΔE (eV)
1,C1-O2-C3-O4 0°; O2-C3-C5-C6 168°; C3-C5-C6-C7 -69°; C5-C6-C7-O8 -86°; C10-C11-O12-H24 152°; hydrogen bond O12-H···O4 1.88 Å,0.000
2,C1-O2-C3-O4 0°; O2-C3-C5-C6 170°; C3-C5-C6-C7 -70°; C5-C6-C7-O8 -86°; C10-C11-O12-H24 151°; hydrogen bond O12-H···O4 1.88 Å,0.001
3,C1-O2-C3-O4 0°; O2-C3-C5-C6 -164°; C3-C5-C6-C7 67°; C5-C6-C7-O8 85°; C10-C11-O12-H24 -152°; hydrogen bond O12-H···O4 1.88 Å,0.001
4,C1-O2-C3-O4 0°; O2-C3-C5-C6 -37°; C3-C5-C6-C7 -59°; C5-C6-C7-O8 -81°; C10-C11-O12-H24 157°,0.142

CCc1ccc2nc(C3CC3)[nH]c2c1:

conformer,shape,ΔE (eV)
1,C1-C2-C3-C4 78°; N7-C8-C9-C10 30°,0.000
2,C1-C2-C3-C4 83°; N7-C8-C9-C10 40°,0.000
3,C1-C2-C3-C4 -88°; N7-C8-C9-C10 36°,0.000
4,C1-C2-C3-C4 176°; N7-C8-C9-C10 35°,0.029

N#C[C@H]1[C@H](Br)CC[C@@H]1C(=O)Oc1ncccn1:

conformer,shape,ΔE (eV)
1,C7-C8-C9-O10 -123°; C8-C9-O11-C12 -178°; C9-O11-C12-N13 -95°,0.000
2,C7-C8-C9-O10 -98°; C8-C9-O11-C12 -170°; C9-O11-C12-N13 -106°,0.005
3,C7-C8-C9-O10 15°; C8-C9-O11-C12 -175°; C9-O11-C12-N13 -102°,0.014
4,C7-C8-C9-O10 -6°; C8-C9-O11-C12 171°; C9-O11-C12-N13 -78°,0.028

N#C[C@H]1[C@H](C(=O)Oc2ncccn2)CC[C@H]1Br:

conformer,shape,ΔE (eV)
1,C3-C4-C5-O6 -20°; C4-C5-O7-C8 170°; C5-O7-C8-N9 106°,0.000
2,C3-C4-C5-O6 -10°; C4-C5-O7-C8 173°; C5-O7-C8-N9 -82°,0.025
3,C3-C4-C5-O6 -102°; C4-C5-O7-C8 -171°; C5-O7-C8-N9 -106°,0.042
4,C3-C4-C5-O6 -98°; C4-C5-O7-C8 -171°; C5-O7-C8-N9 81°,0.048
5,C3-C4-C5-O6 134°; C4-C5-O7-C8 -175°; C5-O7-C8-N9 89°,0.054

N#C[C@H]1[C@@H](Br)CC[C@H]1C(=O)Oc1ncccn1:

conformer,shape,ΔE (eV)
1,C7-C8-C9-O10 -10°; C8-C9-O11-C12 -178°; C9-O11-C12-N13 76°,0.000
2,C7-C8-C9-O10 139°; C8-C9-O11-C12 -180°; C9-O11-C12-N13 95°,0.018
3,C7-C8-C9-O10 3°; C8-C9-O11-C12 -170°; C9-O11-C12-N13 59°,0.053
4,C7-C8-C9-O10 23°; C8-C9-O11-C12 178°; C9-O11-C12-N13 -78°,0.078
5,C7-C8-C9-O10 -3°; C8-C9-O11-C12 179°; C9-O11-C12-N13 -92°,0.092

C[C@H](Oc1cccc([N+](=O)[O-])c1)[N+](=O)[O-]:

conformer,shape,ΔE (eV)
1,C1-C2-O3-C4 172°; C2-O3-C4-C5 -180°; C7-C8-N9-O10 -2°; C1-C2-N13-O14 -83°,0.000
2,C1-C2-O3-C4 170°; C2-O3-C4-C5 6°; C7-C8-N9-O10 180°; C1-C2-N13-O14 93°,0.003
3,C1-C2-O3-C4 94°; C2-O3-C4-C5 168°; C7-C8-N9-O10 178°; C1-C2-N13-O14 101°,0.160
4,C1-C2-O3-C4 -56°; C2-O3-C4-C5 -87°; C7-C8-N9-O10 180°; C1-C2-N13-O14 14°,0.191